Computed geometry (isolated molecules, Å, at the energy minimum)

CP(C)[C@H]1NC(=O)[C@H]1O, C5H10NO2P:

Rotational constants (GHz): 2.414, 0.994, 0.790

19
C5H10NO2P
H -1.271 2.852 0.015
N 1.006 -1.646 0.282
H 0.579 2.258 2.208
C 0.080 -2.537 -0.204
C -0.476 -1.460 -1.168
C -0.833 1.994 -0.494
H 1.705 1.758 0.931
H 1.176 0.076 -0.995
H 0.074 2.315 -1.008
C 0.930 1.412 1.617
H -2.201 -1.277 -0.326
H 1.632 -1.728 1.065
H 1.357 0.685 2.307
H -1.551 1.626 -1.225
O -0.182 -3.676 0.063
C 0.448 -0.465 -0.386
P -0.495 0.670 0.728
H -0.131 -1.616 -2.188
O -1.848 -1.241 -1.220

CP(C)[C@H]1NC(=O)[C@H]1c1ccc(C#N)cc1, C12H13N2OP:

Rotational constants (GHz): 0.830, 0.304, 0.253

29
C12H13N2OP
C -2.410 1.267 -1.188
H 0.042 3.529 -1.816
H 2.473 -1.259 2.177
C 1.427 0.622 1.970
C 0.271 -1.109 1.632
H -3.361 0.939 -1.582
O 2.151 1.568 2.143
H 1.026 -4.229 -0.308
C -0.487 2.729 -1.321
C 0.044 2.129 -0.187
H 0.699 -0.351 -1.479
C -2.259 2.903 -3.005
N 1.645 -0.725 1.974
H -0.220 -1.659 2.439
H 0.991 2.466 0.210
H -0.667 0.664 2.546
C 1.126 -1.277 -1.100
C -0.070 0.423 1.665
H 2.099 -1.069 -0.654
C -1.712 2.293 -1.828
H 0.555 -4.059 1.380
C 1.003 -3.539 0.534
H -2.416 -0.118 0.439
H 1.261 -1.956 -1.942
N -2.700 3.394 -3.957
P -0.023 -2.082 0.080
H 2.030 -3.266 0.781
C -0.640 1.093 0.450
C -1.876 0.679 -0.053

CP(C)[C@H]1NC(=O)[C@H]1c1ccco1, C9H12NO2P:

Rotational constants (GHz): 0.969, 0.660, 0.465

25
C9H12NO2P
C 1.491 -0.713 -0.151
P -0.541 1.097 -1.367
H 0.417 3.217 -2.101
C -0.091 -2.151 1.318
C -1.206 -2.977 0.966
H 1.824 2.209 0.795
C 1.165 0.692 -0.765
H -1.274 3.391 -1.639
H -1.990 -3.346 -1.094
H -2.462 1.505 0.006
O 2.471 -0.212 2.139
H 2.305 -1.210 -0.678
C -1.546 0.933 0.158
H -1.030 1.320 1.037
H -1.837 -3.545 1.627
N 1.635 1.264 0.506
C 0.383 -1.642 0.153
C -1.318 -2.906 -0.382
C 1.983 0.076 1.080
C -0.329 2.926 -1.361
H 0.314 -1.954 2.296
H -0.035 3.308 -0.382
H 1.840 0.923 -1.592
O -0.350 -2.100 -0.900
H -1.821 -0.106 0.330

CS(=O)(=O)[C@H]1C(=O)N[C@H]1C(=O)O, C5H7NO5S:

Rotational constants (GHz): 1.091, 0.888, 0.620

19
C5H7NO5S
C 0.689 -0.102 0.934
C 0.769 0.155 -1.666
O -0.621 1.556 2.413
S -0.524 1.215 1.028
H 0.773 -2.654 -0.785
O -0.290 -0.126 -2.160
H -2.294 -0.309 1.229
O 1.615 1.067 -2.147
C -2.042 0.480 0.526
O -0.143 2.204 0.061
H -2.771 1.286 0.569
N 0.823 -1.848 -0.185
H -1.939 0.107 -0.490
H 2.418 -0.429 -0.428
C 0.166 -1.560 0.978
H 1.410 0.137 1.714
C 1.333 -0.508 -0.427
H 1.166 1.520 -2.873
O -0.538 -2.192 1.709

CS(=O)(=O)[C@H]1C(=O)N[C@@H]1CC(=O)O, C6H9NO5S:

Rotational constants (GHz): 1.335, 0.415, 0.359

22
C6H9NO5S
C 0.246 -0.682 0.131
C 1.046 1.211 0.576
H -1.790 3.260 -0.503
H -0.272 1.032 -1.237
C 0.509 -1.574 -1.059
S -1.751 1.191 0.609
O 1.451 -3.651 -1.669
H -2.610 3.281 1.084
H 2.141 -0.501 1.322
H -0.427 -1.899 -1.514
N 1.441 -0.082 0.731
H 1.075 -1.042 -1.827
O 1.494 2.274 0.908
H 1.981 -4.385 -1.333
O -2.819 0.693 -0.208
C -0.223 0.759 -0.186
C -1.730 2.950 0.536
O 1.778 -2.963 0.439
H -0.816 3.303 1.008
O -1.648 0.786 1.979
C 1.306 -2.783 -0.655
H -0.383 -1.178 0.869

CS(=O)(=O)[C@H]1C(=O)N[C@H]1CCO, C6H11NO4S:

Rotational constants (GHz): 1.345, 0.618, 0.481

23
C6H11NO4S
O -1.458 -1.081 -1.343
H -0.326 -3.366 -2.495
H 0.766 -1.981 -2.824
O 1.560 0.419 -2.497
O -0.599 -2.705 0.324
H 0.741 2.382 -0.537
C 1.196 0.423 -1.351
N 0.874 1.388 -0.455
C 0.909 -0.681 -0.305
H -1.594 0.693 0.333
H -2.066 1.928 2.404
H 1.257 -3.274 -1.672
C 0.519 0.487 0.648
C -1.031 1.824 2.072
H -0.396 1.703 2.955
C 0.430 -2.702 -2.082
H -0.735 3.748 1.886
S -0.366 -1.820 -0.781
O -0.624 2.975 1.332
H 1.226 0.561 1.477
H -1.159 -0.277 1.736
C -0.900 0.618 1.168
H 1.774 -1.262 0.006